# Calculated reaction enthalpies from bond strengths (gas phase, 298.15 K, bond dissociation enthalpies in kJ/mol, from a machine-learned potential, ±3 kJ/mol)

C=C(C)CN(C=O)Cc1ccco1 + F (hydrogen fluoride) -> CF (fluoromethane) + C=CCN(C=O)Cc1ccco1; broken C-C in C=C(C)CN(C=O)Cc1ccco1 425.7, F-H in F (hydrogen fluoride) 570.3; formed C-F in CF (fluoromethane) 461.5, C-H in C=CCN(C=O)Cc1ccco1 458.1; ΔH 996.0 - 919.6 = 76.4 kJ/mol

C#CN1CCC(NCc2cc(S)cnc2C)C1 + C (methane) -> C#CN1CCC(NC)C1 + Cc1cc(S)cnc1C; broken N-C in C#CN1CCC(NCc2cc(S)cnc2C)C1 303.5, C-H in C (methane) 438.0; formed N-C in C#CN1CCC(NC)C1 340.6, C-H in Cc1cc(S)cnc1C 376.4; ΔH 741.5 - 717.0 = 24.5 kJ/mol